# Bond strengths (calculated, isolated molecules, 298.15 K, ±2 kJ/mol)

## CC(C)c1ccccc1Cc1ccccc1

bond: radicals formed, bond dissociation enthalpy (kJ/mol)
- C-H: CC(C)c1ccccc1Cc1cc[c]cc1 + [H], 472
- C-H: CC(C)c1cc[c]cc1Cc1ccccc1 + [H], 472
- C-H: CC(C)c1c[c]ccc1Cc1ccccc1 + [H], 471
- C-H: CC(C)c1ccccc1Cc1[c]cccc1 + [H], 470
- C-H: CC(C)c1ccccc1Cc1c[c]ccc1 + [H], 470
- C-H: CC(C)c1ccc[c]c1Cc1ccccc1 + [H], 469
- C-H: CC(C)c1[c]cccc1Cc1ccccc1 + [H], 466
- C-H: [CH2]C(C)c1ccccc1Cc1ccccc1 + [H], 424
- C-C: C[CH]C + [c]1ccccc1Cc1ccccc1, 421
- C-C: [CH2]c1ccccc1C(C)C + [c]1ccccc1, 387
- C-H: C[C](C)c1ccccc1Cc1ccccc1 + [H], 383
- C-C: CC(C)c1[c]cccc1 + [CH2]c1ccccc1, 376
- C-H: CC(C)c1ccccc1[CH]c1ccccc1 + [H], 354
- C-C: [CH3] + C[CH]c1ccccc1Cc1ccccc1, 322

## CC(C)(C)COC(=O)CO

- O-H: CC(C)(C)COC(=O)C[O] + [H], 459
- C-H: [CH2]C(C)(C)COC(=O)CO + [H], 430
- C-O: CC(C)(C)C[O] + O=[C]CO, 423
- C-H: CC(C)(C)[CH]OC(=O)CO + [H], 415
- C-O: [CH2]C(C)(C)C + [O]C(=O)CO, 394
- C-O: [CH2]C(=O)OCC(C)(C)C + [OH], 381
- C-C: CC(C)(C)CO[C]=O + [CH2]O, 380
- C-C: C[C](C)C + [CH2]OC(=O)CO, 370
- C-C: [CH3] + C[C](C)COC(=O)CO, 369
- C-H: CC(C)(C)COC(=O)[CH]O + [H], 355

## COc1cc(C=O)n[nH]1

- C-H: COc1[c]c(C=O)n[nH]1 + [H], 512
- C-O: C[O] + O=Cc1c[c][nH]n1, 453
- C-C: COc1c[c]n[nH]1 + [CH]=O, 435
- C-H: [CH2]Oc1cc(C=O)n[nH]1 + [H], 417
- N-H: COC1=CC(C=O)=N[N]1 + [H], 409
- C-H: COc1cc([C]=O)n[nH]1 + [H], 386
- C-O: [CH3] + [O]c1cc(C=O)n[nH]1, 243

## CC(=O)C1COC(C(F)(F)F)C1

- C-F: CC(=O)C1COC([C](F)F)C1 + [F], 535
- C-H: CC(=O)C1[CH]C(C(F)(F)F)OC1 + [H], 422
- C-H: [CH2]C(=O)C1COC(C(F)(F)F)C1 + [H], 402
- C-H: CC(=O)C1CO[C](C(F)(F)F)C1 + [H], 400
- C-C: CC(=O)C1C[CH]OC1 + F[C](F)F, 398
- C-H: CC(=O)C1[CH]OC(C(F)(F)F)C1 + [H], 394
- C-H: CC(=O)[C]1COC(C(F)(F)F)C1 + [H], 376
- C-C: [CH3] + O=[C]C1COC(C(F)(F)F)C1, 357
- C-C: C[C]=O + FC(F)(F)C1C[CH]CO1, 342